## Calculated electron affinities of radicals (isolated molecules, 298.15 K, machine-learned potential, ±0.5 kcal/mol)

| radical | anion | electron affinity (kcal/mol) |
| --- | --- | --- |
| CSc1cnc([NH])cn1 | CSc1cnc([NH-])cn1 | 53.3 |